**Computed electron affinities of radicals (gas phase, 298.15 K, ±0.019 eV)**

radical	anion	electron affinity (eV)
C#CC=CC([CH2])=O	C#CC=CC([CH2-])=O	2.338
[C]#CC=CC(C)=O	[C-]#CC=CC(C)=O	3.675